**Computed geometry and vibrations (isolated molecules, Å, at the energy minimum)**

CC(=O)N[C@@H]1C[C@@](C#N)(C[C@@]23CC[C@H]2CCN3)CN1, C14H22N4O:

Vibrational wavenumbers, cm⁻¹: 15, 31, 42, 55, 66, 91, 123, 138, 155, 183, 189, 199, 222, 265, 280, 324, 338, 359, 407, 423, 440, 464, 497, 506, 515, 552, 591, 621, 634, 648, 667, 710, 751, 772, 792, 825, 834, 868, 871, 885, 898, 916, 928, 948, 956, 966, 993, 1004, 1015, 1030, 1038, 1061, 1062, 1081, 1108, 1118, 1125, 1126, 1147, 1171, 1176, 1198, 1213, 1224, 1228, 1239, 1248, 1252, 1259, 1278, 1282, 1307, 1316, 1323, 1337, 1357, 1373, 1379, 1396, 1413, 1429, 1448, 1452, 1479, 1481, 1487, 1491, 1494, 1506, 1512, 1521, 1526, 1536, 1728, 2280, 2984, 2985, 3045, 3057, 3058, 3062, 3073, 3074, 3078, 3087, 3097, 3108, 3128, 3139, 3140, 3145, 3153, 3154, 3157, 3507, 3593, 3639
Zero-point energy: 937.1 kJ/mol
Entropy at 298.15 K (vibrations below 60 cm^-1 counted as 60): 577.3 J/(mol K)
Rotational constants (GHz): 0.860, 0.199, 0.188

41
CC(=O)N[C@@H]1C[C@@](C#N)(C[C@@]23CC[C@H]2CCN3)CN1 C14H22N4O
H 1.4532 -1.2044 3.8551
C 0.6820 -0.6844 2.0138
H 2.8344 -2.8142 2.7435
C -1.1925 1.3512 0.1561
H 1.3921 0.9907 0.8274
H -0.7847 2.2401 -2.7929
H -2.9372 -1.2080 -4.6565
H 0.5327 -2.6717 0.9001
C 0.1858 0.6858 -1.6375
N -1.6776 -1.9855 -0.5227
H 2.9164 -1.8342 1.2672
C 0.9673 -0.0032 0.6710
C 0.6831 1.1826 3.3617
H 2.7298 1.1890 2.5040
C -0.2516 0.2041 -0.2404
C 0.8133 -2.2341 1.8529
C 2.1788 0.6626 3.2813
H -0.5669 2.1902 0.4857
H 0.5828 2.1206 2.8180
C -1.3275 0.2306 -4.3892
H 1.7091 -0.5758 0.1131
H 0.5748 -0.1024 -2.2765
H -2.6223 -0.1307 -6.0287
N -0.2563 0.1673 2.7572
H 0.3859 1.3688 4.3915
C -1.0466 -1.0257 -0.3826
C 2.3400 -2.0388 2.1656
H -2.3514 2.5229 -1.1114
N -1.7878 0.4797 -3.1410
H 0.3210 -2.7720 2.6620
H 2.6992 0.8058 4.2256
N -1.9186 1.6137 -1.0840
O -0.3068 0.7546 -4.8129
H 0.9681 1.4336 -1.4976
H -0.6463 -0.3826 3.5135
C 1.8774 -0.7786 2.9379
H -1.8659 1.0862 0.9633
H -1.5042 -1.4428 -5.6811
C -2.1607 -0.7051 -5.2279
H -2.5600 -0.0340 -2.7529
C -1.0623 1.3481 -2.2316

CC(=O)N[C@@H]1C[C@@](C#N)(CN)[C@@H]2S[C@@H]21, C9H13N3OS:

Vibrational wavenumbers, cm⁻¹: 22, 40, 56, 75, 102, 111, 131, 169, 209, 221, 264, 280, 313, 360, 385, 439, 470, 482, 538, 560, 571, 616, 635, 662, 718, 749, 785, 852, 879, 926, 935, 974, 978, 1013, 1059, 1062, 1066, 1075, 1100, 1112, 1145, 1171, 1180, 1226, 1244, 1265, 1298, 1329, 1333, 1341, 1358, 1391, 1410, 1420, 1480, 1491, 1495, 1509, 1542, 1665, 1746, 2286, 3007, 3059, 3076, 3082, 3085, 3139, 3143, 3151, 3189, 3211, 3508, 3599, 3626
Zero-point energy: 575.4 kJ/mol
Entropy at 298.15 K (vibrations below 60 cm^-1 counted as 60): 509.5 J/(mol K)
Rotational constants (GHz): 1.030, 0.376, 0.336

27
CC(=O)N[C@@H]1C[C@@](C#N)(CN)[C@@H]2S[C@@H]21 C9H13N3OS
H 1.9036 3.7751 -0.8917
H 3.2569 3.0334 -0.3768
C -2.0395 -3.4973 1.6458
H -0.4500 0.8740 1.3896
O -0.2155 -2.1608 2.4248
N 2.3395 2.8699 -0.7661
H 0.9154 -0.9650 0.6954
S -0.7200 -0.1721 -2.5928
H -1.5919 -4.4072 2.0369
N -0.8591 -1.8702 0.2792
H -1.5870 0.6173 0.0625
N -1.1152 3.7077 -1.2167
H -1.5767 -2.0297 -0.4074
C -0.5279 2.7496 -0.9427
H 1.2461 -1.4348 -1.7466
H -2.7669 -3.1444 2.3737
C -0.5351 0.6085 0.3378
C 1.5455 2.0438 0.1298
H 1.2581 2.5375 1.0638
C 0.0570 -0.7828 0.0476
H 1.4191 1.0805 -2.4193
H 2.1266 1.1581 0.3908
H -2.5459 -3.7159 0.7086
C -0.9593 -2.4553 1.5055
C 0.6306 0.7170 -1.7778
C 0.5338 -0.7068 -1.3859
C 0.2577 1.5699 -0.5680

CC(=O)N[C@@H]1C[C@@](C#N)(CN)[C@H]2S[C@@H]12, C9H13N3OS:

Vibrational wavenumbers, cm⁻¹: 30, 46, 65, 76, 97, 117, 132, 181, 203, 215, 273, 297, 324, 340, 401, 442, 444, 469, 489, 539, 612, 636, 661, 698, 746, 755, 778, 838, 861, 883, 928, 963, 985, 999, 1027, 1052, 1061, 1062, 1087, 1126, 1133, 1149, 1179, 1213, 1248, 1267, 1294, 1321, 1336, 1356, 1374, 1386, 1403, 1409, 1480, 1481, 1492, 1495, 1544, 1667, 1747, 2273, 3052, 3059, 3086, 3104, 3118, 3140, 3141, 3155, 3184, 3202, 3510, 3601, 3622
Zero-point energy: 575.2 kJ/mol
Entropy at 298.15 K (vibrations below 60 cm^-1 counted as 60): 507.7 J/(mol K)
Rotational constants (GHz): 1.002, 0.447, 0.347

27
CC(=O)N[C@@H]1C[C@@](C#N)(CN)[C@H]2S[C@@H]12 C9H13N3OS
H 3.1253 1.1713 -0.5208
H -1.0998 -1.0660 0.9632
H 2.0401 -0.8997 -0.8802
H -1.4208 0.6117 -1.8566
H 1.3318 -1.4646 0.6352
H -3.0545 -1.9697 1.5785
N 2.7492 2.6426 0.8926
H 3.1836 0.6338 1.1534
C 1.2118 -0.7644 -0.1887
O -2.5681 -1.9331 -1.6701
H -4.2271 -1.2903 0.4354
H 2.3212 2.7785 1.7987
N -1.1714 -1.3343 -0.0036
C 1.2181 0.7088 0.2868
H -0.0422 2.3976 -0.5327
C 0.5016 0.8135 1.5667
C -2.3742 -1.7666 -0.4789
H -3.8603 -3.0085 0.3824
C -3.4343 -2.0251 0.5609
H 2.3098 3.2770 0.2402
N -0.0772 0.8749 2.5678
S 0.9153 1.1811 -2.4763
C -0.1152 -0.9582 -0.9270
C 0.3722 1.4272 -0.7674
C -0.4160 0.4144 -1.5124
H -0.0612 -1.7211 -1.6992
C 2.6421 1.2692 0.4517

CC(=O)N[C@@H]1C[C@](C#N)(CN)[C@@H]2S[C@@H]21, C9H13N3OS:

Vibrational wavenumbers, cm⁻¹: 28, 48, 53, 74, 99, 112, 131, 171, 198, 218, 256, 285, 310, 378, 394, 426, 462, 475, 510, 541, 590, 625, 643, 678, 718, 744, 778, 848, 878, 913, 944, 962, 982, 1008, 1058, 1060, 1062, 1070, 1103, 1126, 1151, 1171, 1181, 1206, 1246, 1260, 1306, 1321, 1332, 1344, 1359, 1389, 1409, 1421, 1479, 1487, 1495, 1510, 1540, 1665, 1750, 2279, 3001, 3057, 3071, 3079, 3090, 3135, 3143, 3160, 3192, 3213, 3509, 3600, 3623
Zero-point energy: 575.0 kJ/mol
Entropy at 298.15 K (vibrations below 60 cm^-1 counted as 60): 510.4 J/(mol K)
Rotational constants (GHz): 1.037, 0.394, 0.330

27
CC(=O)N[C@@H]1C[C@](C#N)(CN)[C@@H]2S[C@@H]21 C9H13N3OS
H 0.3381 1.9308 1.9216
C -0.0391 1.3176 1.1159
C -1.3782 -0.6352 0.5208
H 1.4107 -0.2378 1.2292
C -2.6128 -0.9591 -0.3192
C -1.2901 -1.5985 1.6309
N -3.8120 -0.8989 0.5036
H -3.8664 -1.7038 1.1151
C 3.0217 0.2839 -0.7088
H 1.5860 1.7354 -0.9246
H -4.6395 -0.9096 -0.0749
S -1.2174 2.1416 -0.0077
C 0.8758 0.3116 0.4526
H -2.4519 -1.9224 -0.8155
H 0.3585 -1.6411 -0.3873
H 4.9388 0.8612 -1.4069
O 3.3115 -0.7936 -0.2210
H -0.2754 -0.2548 -1.2871
N 1.8699 0.9366 -0.3829
H 3.6724 2.0429 -1.8091
H -2.6773 -0.1899 -1.0888
C 3.9039 0.9845 -1.7112
C -1.4080 0.7605 1.1491
H 3.7785 0.5037 -2.6801
C -0.0699 -0.6470 -0.2919
H -2.0795 0.9391 1.9747
N -1.2483 -2.3577 2.5034

CC(=O)N[C@@H]1C[C@@H](C(=O)Nc2cccnc2)C[C@@H]2CCC[C@@H]21, C17H23N3O2:

Vibrational wavenumbers, cm⁻¹: 30, 34, 54, 60, 66, 81, 95, 98, 106, 121, 150, 181, 241, 246, 253, 300, 312, 326, 354, 382, 401, 411, 412, 470, 489, 509, 546, 578, 601, 614, 629, 639, 648, 660, 694, 706, 724, 792, 804, 820, 828, 844, 872, 897, 909, 916, 937, 944, 958, 966, 969, 999, 1001, 1013, 1035, 1036, 1040, 1052, 1063, 1064, 1066, 1080, 1145, 1146, 1150, 1164, 1188, 1193, 1211, 1229, 1234, 1250, 1251, 1260, 1273, 1290, 1295, 1309, 1316, 1320, 1332, 1342, 1349, 1364, 1366, 1374, 1387, 1397, 1407, 1413, 1437, 1457, 1479, 1484, 1492, 1495, 1499, 1510, 1519, 1527, 1546, 1582, 1639, 1644, 1708, 1736, 3020, 3028, 3038, 3044, 3046, 3052, 3057, 3058, 3065, 3068, 3084, 3094, 3097, 3109, 3116, 3142, 3151, 3174, 3182, 3206, 3249, 3542, 3651
Zero-point energy: 1017.5 kJ/mol
Entropy at 298.15 K (vibrations below 60 cm^-1 counted as 60): 613.6 J/(mol K)
Rotational constants (GHz): 0.410, 0.197, 0.146

45
CC(=O)N[C@@H]1C[C@@H](C(=O)Nc2cccnc2)C[C@@H]2CCC[C@@H]21 C17H23N3O2
H 0.6176 3.1860 -3.6348
C -1.2776 -0.2169 -0.9326
H -4.0677 2.0360 1.5739
O -0.2752 -2.4906 1.8001
H -1.5876 2.3789 3.2682
H -2.0901 3.5182 0.0371
H 1.5503 -3.7479 1.8166
H 5.1578 -2.5684 -1.2557
H -2.8423 1.1560 3.4325
C -1.5062 -1.1867 0.2205
H -0.4909 0.4460 2.3563
C -2.1789 -0.4412 1.3756
C 0.8954 1.3610 -2.4870
N 3.5278 -4.0260 1.2965
N -0.0247 1.7930 -1.5970
C -1.3886 0.7864 1.8350
O 1.4299 0.2610 -2.3726
H 0.7815 -1.3684 -0.9512
C 2.3249 -3.4703 1.1221
C -1.0149 1.7202 0.6710
C 3.0920 -2.2243 -0.7813
C -3.0963 2.5083 1.7118
H -0.8302 -0.7030 -1.7996
C -0.2621 -1.9308 0.7181
C -2.3067 2.5058 0.3787
C -2.2399 1.7055 2.7097
H 1.1667 1.7659 -4.5516
H -0.4825 2.6755 -1.7375
C 1.2484 2.3003 -3.6087
H 2.9114 -1.5172 -1.5812
H -2.1787 -1.9827 -0.1117
C 2.0592 -2.5593 0.0944
H -3.1737 -0.1343 1.0400
H -2.8906 2.0243 -0.4063
H -3.2860 3.5180 2.0705
H 5.4654 -4.1674 0.6286
N 0.8056 -1.9632 -0.1342
C 4.3350 -2.8039 -0.5963
H -2.3112 -1.1167 2.2189
H 2.2858 2.6049 -3.4867
C -0.3947 0.9430 -0.4781
C 4.5068 -3.6964 0.4552
H -2.2442 0.1682 -1.2640
H 0.5437 0.5291 -0.1056
H -0.2639 2.4238 1.0430

CC(=O)N[C@@H]1C[C@@H](C(=O)Nc2cccnc2)C[C@H]2CCC[C@@H]21, C17H23N3O2:

Vibrational wavenumbers, cm⁻¹: 28, 33, 45, 51, 57, 66, 77, 89, 122, 130, 172, 182, 192, 237, 256, 267, 302, 323, 344, 353, 396, 412, 447, 479, 517, 522, 525, 559, 603, 619, 638, 640, 656, 683, 714, 723, 741, 769, 792, 815, 830, 860, 873, 884, 909, 916, 933, 936, 964, 974, 986, 993, 1002, 1021, 1027, 1035, 1050, 1060, 1062, 1070, 1080, 1116, 1124, 1142, 1145, 1151, 1173, 1202, 1211, 1225, 1241, 1254, 1259, 1274, 1275, 1286, 1301, 1312, 1317, 1323, 1328, 1334, 1347, 1361, 1364, 1382, 1388, 1402, 1410, 1413, 1422, 1460, 1479, 1486, 1491, 1497, 1498, 1502, 1510, 1521, 1564, 1584, 1640, 1642, 1723, 1762, 2983, 3000, 3016, 3026, 3038, 3042, 3045, 3056, 3057, 3068, 3090, 3092, 3100, 3118, 3142, 3147, 3154, 3171, 3177, 3206, 3242, 3512, 3640
Zero-point energy: 1016.9 kJ/mol
Entropy at 298.15 K (vibrations below 60 cm^-1 counted as 60): 619.1 J/(mol K)
Rotational constants (GHz): 0.565, 0.149, 0.124

45
CC(=O)N[C@@H]1C[C@@H](C(=O)Nc2cccnc2)C[C@H]2CCC[C@@H]21 C17H23N3O2
H 1.9203 5.0954 -3.9780
C 0.2811 -1.4884 -2.0419
H 0.8050 -2.4757 -3.8430
N 1.4371 5.8932 -0.7492
H -0.9826 -4.0209 0.6662
C 1.3741 3.6913 -2.4472
O 0.3710 -0.2970 -2.3166
C -1.2421 -3.7405 2.8021
H -0.4879 -3.0101 -1.0004
H 0.9997 -3.5204 -2.4230
H -2.3558 -1.5059 1.6966
C -0.2526 -1.6751 1.9716
C 0.0656 0.3927 0.6759
C 1.7106 6.0188 -2.0474
H 0.8525 -0.1245 0.1211
H -2.0765 0.5334 0.5652
H 2.1498 -2.2070 -2.7450
N 0.7747 2.2595 -0.6309
H 0.4197 -2.6788 3.7992
C 0.0182 -0.1833 2.0856
H -2.4914 -1.4965 -0.6936
H -2.6731 -3.8465 1.1185
H -1.1331 -1.8667 3.9194
C 0.4026 1.8702 0.6282
H -0.7741 0.3065 2.6574
C 1.0864 3.5437 -1.0908
H -2.1123 -3.9272 3.4287
O 0.3333 2.6088 1.5923
C -1.5185 -1.9796 1.1690
C -1.6667 -3.4900 1.3339
H -0.6038 -4.6189 2.8773
H 1.3452 2.8287 -3.1011
C -0.4988 -2.4591 3.2574
C 1.1055 -2.5049 -2.7978
H 0.9548 0.0118 2.6093
C 1.6917 4.9473 -2.9326
H 1.9543 7.0152 -2.3916
H 0.9158 4.6019 0.7763
H 0.7555 1.5284 -1.3321
H 0.5895 -2.1369 1.4395
H -1.2937 0.6484 -1.0070
N -0.5075 -2.0085 -1.0699
C -1.5125 -1.3543 -0.2253
C 1.1318 4.6815 -0.2764
C -1.2628 0.1403 -0.0498